Electron affinities of radicals, computed (isolated molecules, 298.15 K, from a machine-learned potential, ±0.5 kcal/mol):

radical: anion | electron affinity (kcal/mol)
- [CH2]C(=O)CC(C)(C)Br: [CH2-]C(=O)CC(C)(C)Br | 51.8
- [CH2]C(=O)CC(C)(C)C(=O)O: [CH2-]C(=O)CC(C)(C)C(=O)O | 48.9
- CC(=O)[CH]C(C)(C)C(=O)O: CC(=O)[CH-]C(C)(C)C(=O)O | 47.4
- CC(=O)CC(C)(C)C([O])=O: CC(=O)CC(C)(C)C(=O)[O-] | 86.6
- [CH2]C(=O)CC(C)(C)C(C)(C)C: [CH2-]C(=O)CC(C)(C)C(C)(C)C | 45.3
- CC(=O)[CH]C(C)(C)C(C)(C)C: CC(=O)[CH-]C(C)(C)C(C)(C)C | 43.7
- [CH2]C(=O)CC(C)(C)C(F)(F)F: [CH2-]C(=O)CC(C)(C)C(F)(F)F | 51.7
- CC(=O)[CH]C(C)(C)C(F)(F)F: CC(=O)[CH-]C(C)(C)C(F)(F)F | 51.2
- [CH2]C(=O)CC(C)(C)CN: [CH2-]C(=O)CC(C)(C)CN | 48.1
- CC(=O)[CH]C(C)(C)CN: CC(=O)[CH-]C(C)(C)CN | 45.1
- CC(=O)CC(C)(C)C[NH]: CC(=O)CC(C)(C)C[NH-] | 24.7
- [CH2]C(=O)CC(C)(C)N: [CH2-]C(=O)CC(C)(C)N | 49.4
- CC(=O)[CH]C(C)(C)N: CC(=O)[CH-]C(C)(C)N | 45.9
- CC(=O)CC(C)(C)[NH]: CC(=O)CC(C)(C)[NH-] | 31.1